# Heats of reaction (calculated, gas phase, 298.15 K, ±0.8 kcal/mol)

reaction: reaction enthalpy (kcal/mol)
CC(=O)Cc1ccc(C(N)=O)o1 + methylamine, CN -> CN=C(C)Cc1ccc(C(N)=O)o1 + water, O: -0.9
CC(=O)Cc1ccc(C(N)=O)o1 + hydroxylamine, NO -> CC(Cc1ccc(C(N)=O)o1)=NO + water, O: -11.3
CC(=O)Cc1ccc(C(N)=O)o1 + chlorine, ClCl -> NC(=O)c1ccc(CC(=O)CCl)o1 + hydrogen chloride, Cl: -24.8
CC(=O)Cc1ccc(C(N)=O)o1 + methanol, CO -> COC(C)(O)Cc1ccc(C(N)=O)o1: -10.0
CC(=O)Cc1ccc(C(N)=O)o1 + hydrogen, [H][H] -> CC(O)Cc1ccc(C(N)=O)o1: -15.3
CC(=O)Cc1ccc(C(N)=O)o1 + hydrogen cyanide, C#N -> CC(O)(C#N)Cc1ccc(C(N)=O)o1: -12.4
CC(=O)Cc1ccc(C(N)=O)o1 + chlorine, ClCl -> CC(=O)C(Cl)c1ccc(C(N)=O)o1 + hydrogen chloride, Cl: -25.0
CC(=O)Cc1ccc(C(N)=O)o1 + methane, C -> acetaldehyde, CC=O + CCc1ccc(C(N)=O)o1: 8.4